Vibrations, computed (isolated molecules, harmonic)

C=CC/C=C\CO[C@@H](C=C)CC(C)=O, C12H18O2

Frequencies (harmonic, cm-1): 18, 33, 37, 43, 74, 80, 105, 134, 140, 164, 174, 239, 275, 306, 325, 344, 370, 438, 478, 513, 539, 562, 578, 622, 628, 663, 774, 816, 840, 890, 928, 935, 948, 951, 960, 986, 996, 1007, 1016, 1023, 1026, 1029, 1086, 1095, 1112, 1130, 1161, 1192, 1230, 1247, 1280, 1284, 1308, 1320, 1326, 1352, 1383, 1384, 1404, 1415, 1442, 1443, 1448, 1455, 1473, 1485, 1489, 1519, 1690, 1694, 1708, 1771, 3025, 3030, 3039, 3042, 3059, 3070, 3089, 3108, 3112, 3141, 3144, 3144, 3156, 3161, 3164, 3166, 3239, 3252
Zero-point energy: 7.469 eV
Entropy at 298.15 K (vibrations below 60 cm^-1 counted as 60): 542.5 J/(mol K)
Rotational constants (GHz): 0.833, 0.435, 0.322

C=CC/C=C/CO[C@@H](C=C)OC(C)=O, C11H16O3

Frequencies (harmonic, cm-1): 28, 37, 59, 61, 65, 82, 90, 114, 137, 174, 199, 217, 256, 295, 338, 364, 399, 455, 510, 537, 557, 571, 594, 612, 635, 681, 827, 907, 926, 933, 947, 954, 956, 985, 1005, 1009, 1014, 1026, 1032, 1040, 1060, 1072, 1102, 1124, 1146, 1157, 1225, 1277, 1290, 1316, 1321, 1329, 1334, 1376, 1392, 1399, 1409, 1417, 1459, 1461, 1477, 1479, 1487, 1505, 1692, 1703, 1725, 1794, 3013, 3040, 3053, 3066, 3071, 3108, 3141, 3143, 3144, 3150, 3154, 3162, 3182, 3186, 3240, 3256
Zero-point energy: 6.835 eV
Entropy at 298.15 K (vibrations below 60 cm^-1 counted as 60): 541.3 J/(mol K)
Rotational constants (GHz): 0.865, 0.419, 0.376